**Geometry (computed, isolated molecules, Å, at the energy minimum)**

22
C8H12O2
H 1.681 -0.863 1.358
H -1.502 -0.897 3.331
C 0.378 1.815 -2.093
H -0.674 -0.125 -2.237
O 0.372 -0.185 3.398
O -0.934 0.671 0.199
H -1.729 -1.173 -0.337
C 0.819 -0.860 0.695
H 0.848 -0.041 -3.241
H -2.450 -0.373 1.075
C 0.500 0.550 0.182
H -0.518 2.284 -1.717
C 0.285 0.343 -2.404
H 1.003 2.429 -2.723
H 2.122 0.759 -1.253
C -0.531 -0.742 2.826
H 0.883 1.301 0.876
C -1.513 -0.572 0.552
C -0.460 -1.264 1.412
H -0.627 -2.344 1.446
C 1.042 0.815 -1.198
H 1.005 -1.529 -0.145
SMILES: O=C[C@H]1CO[C@H](C2CC2)C1

22
C8H12O2
H 0.774 -0.478 -3.063
C 1.313 -0.996 1.299
H 1.273 -1.898 1.908
O 0.620 -1.258 0.094
C -0.293 -0.420 -2.908
H -0.880 -1.083 -3.524
C -0.766 -0.160 -1.510
H -0.200 1.756 -2.476
H -1.684 -0.644 -1.201
O -0.170 0.281 4.225
H 2.360 -0.758 1.094
H -1.313 0.493 0.980
C 0.620 0.222 1.954
H -0.931 -1.025 2.898
H -1.860 1.160 -2.923
C -0.266 0.760 0.813
H 1.342 0.958 2.300
H 1.126 0.521 -0.823
C -0.877 0.918 -2.552
C 0.237 0.012 -0.420
H -0.204 1.841 0.713
C -0.222 -0.203 3.122
SMILES: O=C[C@H]1CO[C@@H](C2CC2)C1

32
C11H20O
H -0.579 -0.271 -3.381
C -0.775 -3.037 -1.314
C 0.515 0.444 -0.661
H 0.341 2.644 0.983
H 0.209 -3.439 -1.558
C 0.229 -0.862 -0.744
O -0.120 1.435 -1.361
H -0.973 1.023 2.343
H -2.381 0.023 -1.434
C 1.847 2.319 2.520
H 2.144 0.206 0.667
H -0.975 -3.237 -0.261
C 0.108 1.058 2.452
H 0.832 -1.507 -0.118
C 1.548 1.020 0.251
H 0.982 1.576 4.479
H -1.519 -3.566 -1.910
H 0.415 -1.718 -3.362
H -1.320 -1.839 -3.685
H 0.487 0.040 2.566
C 0.711 2.002 3.516
H -2.984 -1.583 -1.822
H 2.216 1.663 -0.328
H -0.797 1.045 -1.916
H 2.688 1.638 2.657
C -2.237 -1.041 -1.239
C -0.564 -1.323 -3.092
H -2.439 -1.205 -0.181
C -0.830 -1.535 -1.596
C 0.927 1.817 1.384
H 0.074 2.870 3.679
H 2.220 3.340 2.467
SMILES: CC(C)(C)/C=C(\O)CC1CCC1

18
C6H11F
F 1.910 -1.941 1.912
H -0.628 -1.393 1.619
H -1.360 2.356 -2.187
C -0.898 0.078 -0.709
C 0.357 -0.199 0.115
H -1.457 0.905 -0.265
H 1.978 0.018 2.332
H 1.013 0.675 0.076
H -0.593 1.750 -3.755
C 1.265 -0.805 2.392
C 0.035 -0.527 1.565
H 0.912 -1.027 -0.329
H -1.544 -0.803 -0.668
H -0.072 -0.373 -2.702
H 1.016 -0.991 3.436
H -0.496 0.311 2.027
C -0.857 1.562 -2.725
C -0.581 0.401 -2.135
SMILES: C=CCCCCF

21
C10H8N2S
C -1.263 0.228 2.725
H 1.929 -1.657 -0.556
C 2.268 1.401 -1.990
C -1.361 -1.103 0.781
C 2.632 0.203 -1.382
H -1.093 0.947 -2.095
H 3.028 2.119 -2.263
C 1.658 -0.724 -1.029
C 0.929 1.672 -2.249
C -0.049 0.748 -1.898
N -2.324 -1.844 1.335
H -0.863 1.048 3.308
C 0.315 -0.448 -1.281
N -2.227 -0.497 3.303
H -0.003 0.575 1.014
C -2.700 -1.497 2.564
S -0.929 -1.629 -0.840
H 3.673 -0.010 -1.184
H 0.644 2.599 -2.725
H -3.480 -2.101 3.009
C -0.782 -0.028 1.454
SMILES: c1ccc(Sc2ccncn2)cc1